Reaction thermochemistry, computed (isolated molecules, 298.15 K, ±0.4 to 1 kcal/mol)

reaction,type,reaction enthalpy (kcal/mol),ΔG (kcal/mol),log10 K
COc1nnnc(OC(F)(F)F)c1C(OC)B(O)O + methane (C) ⇌ COCB(O)O + COc1nnnc(OC(F)(F)F)c1C,exchange of groups with methane,2.9,-0.8,0.6
COc1nnnc(OC(F)(F)F)c1C(OC)B(O)O + chlorine (ClCl) ⇌ COc1nnnc(OC(F)(F)F)c1C(OCCl)B(O)O + hydrogen chloride (Cl),chlorination of a saturated carbon,-31.9,-30.8,22.6
COc1nnnc(OC(F)(F)F)c1C(OC)B(O)O + chlorine (ClCl) ⇌ COC(B(O)O)c1c(OCCl)nnnc1OC(F)(F)F + hydrogen chloride (Cl),chlorination of a saturated carbon,-22.5,-22.1,16.2
CC(C)(C)c1cccc(C(=O)NCO)c1 + methane (C) ⇌ ethane (CC) + CC(C)c1cccc(C(=O)NCO)c1,exchange of groups with methane,3.8,2.1,-1.5
CC(C)(C)c1cccc(C(=O)NCO)c1 ⇌ CC(C)(C)c1cccc(C(=O)NC=O)c1 + hydrogen ([H][H]),loss of hydrogen from the alcohol,10.6,1.8,-1.3
CC(C)(C)c1cccc(C(=O)NCO)c1 + water (O) ⇌ CC(C)(C)c1cccc(C(=O)O)c1 + NCO,hydrolysis of the C(=O)-N bond,5.4,3.7,-2.7
CC(C)(C)c1cccc(C(=O)NCO)c1 + nitric acid (O[N+](=O)[O-]) ⇌ CC(C)(C)c1cc(C(=O)NCO)ccc1[N+](=O)[O-] + water (O),nitration of the aromatic ring with nitric acid,-22.8,-21.2,15.6
CC(C)(C)c1cccc(C(=O)NCO)c1 + methane (C) ⇌ Cc1cccc(C(C)(C)C)c1 + O=CNCO,exchange of groups with methane,9.8,6.5,-4.7
CC(C)(C)c1cccc(C(=O)NCO)c1 + nitric acid (O[N+](=O)[O-]) ⇌ CC(C)(C)c1ccc([N+](=O)[O-])c(C(=O)NCO)c1 + water (O),nitration of the aromatic ring with nitric acid,-24.7,-23.4,17.2
CC(C)(C)c1cccc(C(=O)NCO)c1 + chlorine (ClCl) ⇌ CC(C)(C)c1ccc(Cl)c(C(=O)NCO)c1 + hydrogen chloride (Cl),chlorination of the aromatic ring,-26.8,-26.1,19.2
CC(C)(C)c1cccc(C(=O)NCO)c1 + chlorine (ClCl) ⇌ CC(C)(C)c1cccc(C(=O)NC(O)Cl)c1 + hydrogen chloride (Cl),chlorination of a saturated carbon,-31.1,-30.0,22.0
Cc1ccc2ccc(C(C)(C)C)nc2c1 + chlorine (ClCl) ⇌ Cc1cc(Cl)c2ccc(C(C)(C)C)nc2c1 + hydrogen chloride (Cl),chlorination of the aromatic ring,-29.5,-28.9,21.1
Cc1ccc2ccc(C(C)(C)C)nc2c1 + methane (C) ⇌ ethane (CC) + Cc1ccc2ccc(C(C)C)nc2c1,exchange of groups with methane,4.0,2.4,-1.8
Cc1ccc2ccc(C(C)(C)C)nc2c1 + chlorine (ClCl) ⇌ Cc1ccc2ccc(C(C)(C)CCl)nc2c1 + hydrogen chloride (Cl),chlorination of a saturated carbon,-29.4,-28.5,20.9
Cc1ccc2ccc(C(C)(C)C)nc2c1 + chlorine (ClCl) ⇌ CC(C)(C)c1ccc2ccc(CCl)cc2n1 + hydrogen chloride (Cl),chlorination of a saturated carbon,-27.0,-26.1,19.2
Cc1ccc2ccc(C(C)(C)C)nc2c1 + nitric acid (O[N+](=O)[O-]) ⇌ Cc1ccc2ccc(C(C)(C)C)nc2c1[N+](=O)[O-] + water (O),nitration of the aromatic ring with nitric acid,-26.0,-25.0,18.3
Cc1ccc2ccc(C(C)(C)C)nc2c1 + chlorine (ClCl) ⇌ Cc1cc2nc(C(C)(C)C)ccc2cc1Cl + hydrogen chloride (Cl),chlorination of the aromatic ring,-29.7,-28.6,21.0
Cc1ccc2ccc(C(C)(C)C)nc2c1 + nitric acid (O[N+](=O)[O-]) ⇌ Cc1cc([N+](=O)[O-])c2ccc(C(C)(C)C)nc2c1 + water (O),nitration of the aromatic ring with nitric acid,-27.6,-26.1,19.2
Nc1ccc(C2C(=O)NC2Br)cc1 + chlorine (ClCl) ⇌ Nc1ccc(C2(Cl)C(=O)NC2Br)cc1 + hydrogen chloride (Cl),chlorination of a saturated carbon,-26.6,-25.7,18.8
Nc1ccc(C2C(=O)NC2Br)cc1 + hydrogen chloride (Cl) ⇌ Nc1ccc(C2C(=O)NC2Cl)cc1 + hydrogen bromide (Br),exchange of bromine for chlorine,1.6,1.4,-1.0
Nc1ccc(C2C(=O)NC2Br)cc1 + chlorine (ClCl) ⇌ Nc1ccc(C2C(=O)NC2(Cl)Br)cc1 + hydrogen chloride (Cl),chlorination of a saturated carbon,-26.7,-25.6,18.8
Nc1ccc(C2C(=O)NC2Br)cc1 + chlorine (ClCl) ⇌ Nc1ccc(C2C(=O)NC2Br)c(Cl)c1 + hydrogen chloride (Cl),chlorination of the aromatic ring,-30.1,-29.1,21.3
Nc1ccc(C2C(=O)NC2Br)cc1 + ammonia (N) ⇌ Nc1ccc(C2C(=O)NC2N)cc1 + hydrogen bromide (Br),exchange of bromine for amino,0.4,1.2,-0.9
Nc1ccc(C2C(=O)NC2Br)cc1 + chlorine (ClCl) ⇌ Nc1ccc(C2C(=O)NC2Br)cc1Cl + hydrogen chloride (Cl),chlorination of the aromatic ring,-30.1,-29.2,21.4
Nc1ccc(C2C(=O)NC2Br)cc1 + nitric acid (O[N+](=O)[O-]) ⇌ Nc1ccc(C2C(=O)NC2Br)cc1[N+](=O)[O-] + water (O),nitration of the aromatic ring with nitric acid,-31.6,-30.2,22.1
Nc1ccc(C2C(=O)NC2Br)cc1 ⇌ Nc1ccc(C2=CNC2=O)cc1 + hydrogen bromide (Br),loss of hydrogen bromide,27.8,17.0,-12.5
COC(=N)CCl + chlorine (ClCl) ⇌ COC(=N)C(Cl)Cl + hydrogen chloride (Cl),chlorination of a saturated carbon,-23.3,-22.7,16.6
COC(=N)CCl + chlorine (ClCl) ⇌ N=C(CCl)OCCl + hydrogen chloride (Cl),chlorination of a saturated carbon,-27.3,-26.9,19.7
COC(=N)CCl + methane (C) ⇌ chloroethane (CCCl) + COC=N,exchange of groups with methane,5.7,3.9,-2.8
COC(=N)CCl + methane (C) ⇌ chloromethane (CCl) + COC(C)=N,exchange of groups with methane,1.9,0.5,-0.3
COC(=N)CCl + water (O) ⇌ COC(=N)CO + hydrogen chloride (Cl),exchange of chlorine for hydroxyl,4.6,5.2,-3.8
COC(=N)CCl + hydrogen ([H][H]) ⇌ COC(N)CCl,hydrogenation of the C=N bond,-13.8,-5.3,3.9
COC(=O)CC(=O)c1cccc(C#N)c1 + water (O) ⇌ COC(=O)CC(=O)c1cccc(C(N)=O)c1,addition of water to the C≡N bond,-20.1,-8.4,6.2
COC(=O)CC(=O)c1cccc(C#N)c1 + water (O) ⇌ COC(=O)CC(O)(O)c1cccc(C#N)c1,hydration of the carbonyl group,-8.9,3.0,-2.2
COC(=O)CC(=O)c1cccc(C#N)c1 + methane (C) ⇌ hydrogen cyanide (C#N) + COC(=O)CC(=O)c1cccc(C)c1,exchange of groups with methane,7.2,6.0,-4.4
COC(=O)CC(=O)c1cccc(C#N)c1 + hydrogen cyanide (C#N) ⇌ COC(=O)CC(O)(C#N)c1cccc(C#N)c1,addition of hydrogen cyanide to the carbonyl group,-11.7,-0.1,0.0
COC(=O)CC(=O)c1cccc(C#N)c1 + water (O) ⇌ methanol (CO) + N#Cc1cccc(C(=O)CC(=O)O)c1,hydrolysis of the C(=O)-O bond,5.6,4.2,-3.1
COC(=O)CC(=O)c1cccc(C#N)c1 + hydroxylamine (NO) ⇌ COC(=O)CC(=NO)c1cccc(C#N)c1 + water (O),oxime formation,-11.7,-10.0,7.4
COC(=O)CC(=O)c1cccc(C#N)c1 + chlorine (ClCl) ⇌ COC(=O)CC(=O)c1ccc(Cl)c(C#N)c1 + hydrogen chloride (Cl),chlorination of the aromatic ring,-27.3,-26.6,19.5
COC(=O)CC(=O)c1cccc(C#N)c1 + chlorine (ClCl) ⇌ COC(=O)C(Cl)C(=O)c1cccc(C#N)c1 + hydrogen chloride (Cl),chlorination of a saturated carbon,-23.1,-22.4,16.4